# Calculated conformers (isolated molecules, atoms numbered as in the SMILES, hydrogens last, machine-learned potential, ±0.1 kcal/mol)

## O=C(CCF)NCCCO

{"conformer": "1", "shape": "O1-C2-C3-C4 -142°; C2-C3-C4-F5 -70°; O1-C2-N6-C7 0°; C2-N6-C7-C8 -92°; N6-C7-C8-C9 62°; hydrogen bond O10-H···O1 1.93 Å", "delta_e_kcal_per_mol": 0.00}
{"conformer": "2", "shape": "O1-C2-C3-C4 1°; C2-C3-C4-F5 -180°; O1-C2-N6-C7 2°; C2-N6-C7-C8 -93°; N6-C7-C8-C9 62°; hydrogen bond O10-H···O1 1.94 Å", "delta_e_kcal_per_mol": 1.15}
{"conformer": "3", "shape": "O1-C2-C3-C4 -54°; C2-C3-C4-F5 -69°; O1-C2-N6-C7 4°; C2-N6-C7-C8 -159°; N6-C7-C8-C9 -68°; hydrogen bond N6-H···O10 2.08 Å", "delta_e_kcal_per_mol": 3.34}
{"conformer": "4", "shape": "O1-C2-C3-C4 2°; C2-C3-C4-F5 180°; O1-C2-N6-C7 2°; C2-N6-C7-C8 78°; N6-C7-C8-C9 54°", "delta_e_kcal_per_mol": 4.61}
{"conformer": "5", "shape": "O1-C2-C3-C4 -4°; C2-C3-C4-F5 -180°; O1-C2-N6-C7 -2°; C2-N6-C7-C8 -77°; N6-C7-C8-C9 -56°", "delta_e_kcal_per_mol": 4.89}

## O=C(CCF)NCCl

{"conformer": "1", "shape": "O1-C2-C3-C4 76°; C2-C3-C4-F5 67°; O1-C2-N6-C7 5°; C2-N6-C7-Cl8 96°", "delta_e_kcal_per_mol": 0.00}
{"conformer": "2", "shape": "O1-C2-C3-C4 3°; C2-C3-C4-F5 -179°; O1-C2-N6-C7 -10°; C2-N6-C7-Cl8 -87°", "delta_e_kcal_per_mol": 0.12}
{"conformer": "3", "shape": "O1-C2-C3-C4 0°; C2-C3-C4-F5 179°; O1-C2-N6-C7 167°; C2-N6-C7-Cl8 -77°", "delta_e_kcal_per_mol": 1.30}
{"conformer": "4", "shape": "O1-C2-C3-C4 141°; C2-C3-C4-F5 70°; O1-C2-N6-C7 1°; C2-N6-C7-Cl8 -180°", "delta_e_kcal_per_mol": 2.26}
{"conformer": "5", "shape": "O1-C2-C3-C4 -130°; C2-C3-C4-F5 57°; O1-C2-N6-C7 11°; C2-N6-C7-Cl8 90°", "delta_e_kcal_per_mol": 2.47}

15
O=C(CCF)NCCl conformer 1, 0.00 kcal/mol
O 0.12 -0.04 1.75
C -0.12 -0.18 0.57
C -1.36 0.41 -0.08
C -1.19 1.89 -0.30
F -0.20 2.10 -1.25
N 0.72 -0.85 -0.28
C 1.88 -1.50 0.19
Cl 1.61 -3.27 0.46
H -2.18 0.25 0.62
H -1.60 -0.07 -1.02
H -2.11 2.34 -0.67
H -0.87 2.39 0.62
H 0.45 -0.97 -1.24
H 2.69 -1.44 -0.52
H 2.15 -1.08 1.15

15
O=C(CCF)NCCl conformer 2, 0.12 kcal/mol
O -0.09 0.07 1.49
C 0.12 -0.00 0.30
C -0.71 -0.85 -0.64
C -1.84 -1.52 0.11
F -2.56 -2.29 -0.79
N 1.16 0.67 -0.30
C 1.91 1.63 0.42
Cl 1.17 3.28 0.35
H -0.08 -1.60 -1.11
H -1.11 -0.22 -1.43
H -2.52 -0.79 0.54
H -1.47 -2.17 0.89
H 1.18 0.71 -1.31
H 1.93 1.35 1.46
H 2.90 1.74 0.01

15
O=C(CCF)NCCl conformer 3, 1.30 kcal/mol
O 1.43 -1.42 -0.45
C 0.79 -0.48 -0.05
C -0.72 -0.45 -0.07
C -1.26 -1.74 -0.66
F -2.64 -1.68 -0.65
N 1.42 0.62 0.49
C 0.80 1.87 0.73
Cl 0.56 2.87 -0.76
H -1.10 -0.32 0.94
H -1.06 0.40 -0.67
H -0.95 -2.60 -0.07
H -0.93 -1.88 -1.68
H 2.42 0.61 0.36
H -0.18 1.74 1.16
H 1.42 2.47 1.39

15
O=C(CCF)NCCl conformer 4, 2.26 kcal/mol
O -1.23 1.64 0.35
C -0.66 0.59 0.11
C -1.11 -0.33 -1.01
C -0.01 -1.00 -1.80
F 0.64 -1.95 -1.01
N 0.40 0.17 0.84
C 0.84 0.98 1.94
Cl 2.24 0.19 2.70
H -1.72 0.28 -1.69
H -1.77 -1.10 -0.59
H -0.41 -1.52 -2.66
H 0.74 -0.28 -2.13
H 0.83 -0.72 0.66
H 1.15 1.96 1.60
H 0.07 1.08 2.70

## O=C(CCF)NCc1ccc(C(F)(F)F)cc1

{"conformer": "1", "shape": "O1-C2-C3-C4 -133°; C2-C3-C4-F5 -71°; O1-C2-N6-C7 5°; C2-N6-C7-C8 87°; N6-C7-C8-C9 -79°", "delta_e_kcal_per_mol": 0.00}
{"conformer": "2", "shape": "O1-C2-C3-C4 58°; C2-C3-C4-F5 65°; O1-C2-N6-C7 -5°; C2-N6-C7-C8 -97°; N6-C7-C8-C9 54°", "delta_e_kcal_per_mol": 0.14}
{"conformer": "3", "shape": "O1-C2-C3-C4 -56°; C2-C3-C4-F5 -68°; O1-C2-N6-C7 -2°; C2-N6-C7-C8 -92°; N6-C7-C8-C9 -104°", "delta_e_kcal_per_mol": 0.46}
{"conformer": "4", "shape": "O1-C2-C3-C4 -7°; C2-C3-C4-F5 180°; O1-C2-N6-C7 -6°; C2-N6-C7-C8 -87°; N6-C7-C8-C9 -101°", "delta_e_kcal_per_mol": 1.08}
{"conformer": "5", "shape": "O1-C2-C3-C4 -5°; C2-C3-C4-F5 -179°; O1-C2-N6-C7 -4°; C2-N6-C7-C8 -90°; N6-C7-C8-C9 -107°", "delta_e_kcal_per_mol": 1.11}